Acidities (calculated, isolated molecules, 298.15 K, machine-learned potential, ±0.4 kcal/mol):

O=C=CCC=O:

ion formed,atom,deprotonation enthalpy (kcal/mol)
O=C=C[CH-]C=O,C,351.6

O=C1C=CC=CC1F:

ion formed,atom,deprotonation enthalpy (kcal/mol)
O=c1cccc[c-]1F,C,322.0

OC1CN1:

ion formed,atom,deprotonation enthalpy (kcal/mol)
[O-]C1CN1,O,364.9
OC1C[N-]1,N,378.6

CCC1CCC(CN)C1:

ion formed,atom,deprotonation enthalpy (kcal/mol)
CCC1CCC(C[NH-])C1,N,393.5

C=C(C)CCC#N:

ion formed,atom,deprotonation enthalpy (kcal/mol)
C=C(C)C[CH-]C#N,C,371.0

C#CC(C)=C[N+](=O)[O-]:

ion formed,atom,deprotonation enthalpy (kcal/mol)
[C-]#CC(C)=C[N+](=O)[O-],C,354.7

CC(C)(CN)CN:

ion formed,atom,deprotonation enthalpy (kcal/mol)
CC(C)(C[NH-])CN,N,389.0